# Calculated heats of reaction (isolated molecules, 298.15 K, machine-learned potential, ±0.03 eV)

reaction: type; reaction enthalpy (eV)
- COC1SC1N(C)C + chlorine (ClCl) ⇌ CN(C)C1SC1OCCl + hydrogen chloride (Cl): chlorination of a saturated carbon; -1.262
- C1CC2COSC2C1 + chlorine (ClCl) ⇌ ClC1CCC2SOCC12 + hydrogen chloride (Cl): chlorination of a saturated carbon; -1.345
- O=C1CC(F)CN1CO ⇌ O=CN1CC(F)CC1=O + hydrogen ([H][H]): loss of hydrogen from the alcohol; 0.402
- CC(Br)CBr ⇌ CC=CBr + hydrogen bromide (Br): loss of hydrogen bromide; 0.811
- CN=CCc1ccco1 + chlorine (ClCl) ⇌ CN=CC(Cl)c1ccco1 + hydrogen chloride (Cl): chlorination of a saturated carbon; -1.159